# Tautomeric equilibria, calculated (gas phase, 298.15 K, ±0.5 kcal/mol)

tautomer A	tautomer B	ΔH (A to B) (kcal/mol)	ΔG (A to B) (kcal/mol)
O=C(CCl)c1cccc(Br)c1	OC(=CCl)c1cccc(Br)c1	5.9	6.0
O=C(CCl)c1cccc(C2CC2)c1	OC(=CCl)c1cccc(C2CC2)c1	6.5	6.6
O=C(CCl)c1cccc(CO)c1	OCc1cccc(C(O)=CCl)c1	6.3	6.4